Enthalpies of isomers of C9H15N3S2, computed (isolated molecules, 298.15 K, from a machine-learned potential, ±3 kJ/mol):

isomer: ΔH relative to the lowest isomer listed (kJ/mol)
CS[C@@H]1CNc2nc[nH]c2[C@@H](SC)C1: 0
CSCN(C)c1nc2c([nH]1)SCCC2: 10
C[C@@H]1CC[C@@](S)(Nc2ccns2)CN1: 27
C1CSC[C@@H](CCCc2nnsn2)C1: 42
CC(C)[C@@H]1Cc2nnsc2CNCS1: 85